## Conformers (computed, gas phase, atoms numbered as in the SMILES, hydrogens last, ±0.4 kJ/mol)

### NCN(C(=O)c1ncncc1C(=O)O)c1c[nH]nn1

conformer: shape | relative energy (kJ/mol)
1: H20-N1-C2-N3 -65°; N1-C2-N3-C4 -99°; C2-N3-C4-O5 -179°; N3-C4-C6-N7 66°; C10-C11-C12-O13 25° | 0.0
2: H20-N1-C2-N3 -51°; N1-C2-N3-C4 100°; C2-N3-C4-O5 -170°; N3-C4-C6-N7 80°; C10-C11-C12-O13 -158° | 0.2
3: H20-N1-C2-N3 77°; N1-C2-N3-C4 83°; C2-N3-C4-O5 -172°; N3-C4-C6-N7 80°; C10-C11-C12-O13 41°; hydrogen bond O14-H···N1 1.80 Å | 2.7
4: H20-N1-C2-N3 60°; N1-C2-N3-C4 -104°; C2-N3-C4-O5 171°; N3-C4-C6-N7 -58°; C10-C11-C12-O13 29°; hydrogen bond O14-H···O5 1.71 Å | 7.6
5: H20-N1-C2-N3 -156°; N1-C2-N3-C4 -94°; C2-N3-C4-O5 176°; N3-C4-C6-N7 69°; C10-C11-C12-O13 -153° | 15.1

### C#CCC(=O)Nc1cccc(C(N)=O)c1

1: C2-C3-C4-O5 -177°; C3-C4-N6-C7 -179°; C4-N6-C7-C8 171°; C10-C11-C12-N13 -164°; C11-C12-N13-H23 16° | 0.0
2: C2-C3-C4-O5 -178°; C3-C4-N6-C7 -180°; C4-N6-C7-C8 -3°; C10-C11-C12-N13 18°; C11-C12-N13-H23 172° | 0.7
3: C2-C3-C4-O5 -179°; C3-C4-N6-C7 180°; C4-N6-C7-C8 -3°; C10-C11-C12-N13 158°; C11-C12-N13-H23 -171° | 5.2
4: C2-C3-C4-O5 -178°; C3-C4-N6-C7 -179°; C4-N6-C7-C8 171°; C10-C11-C12-N13 -25°; C11-C12-N13-H23 -172° | 8.0

### CN1CC[C@@H](N)CC1=O

conformer: shape; relative energy (kJ/mol)
1: C4-C5-N6-H18 -67°; 0.0
2: C4-C5-N6-H18 175°; 0.5
3: C4-C5-N6-H18 71°; 3.4
4: C4-C5-N6-H18 -176°; 14.5
5: C4-C5-N6-H18 57°; 18.4

### C1CC[C@@H]2CCCCNC[C@@H]2CC1

1: differs in other angles; 0.0
2: differs in other angles; 4.1
3: differs in other angles; 11.6
4: differs in other angles; 15.1
5: differs in other angles; 22.1